Enthalpies of homolysis of CP(C)CC(=N)C(F)F (calculated, isolated molecules, 298.15 K, ±2 kJ/mol):

bond	radicals formed	enthalpy of homolysis (kJ/mol)
C-F	CP(C)CC(=N)[CH]F + [F] (fluorine atom)	454
C-H	[CH2]P(C)CC(=N)C(F)F + [H] (hydrogen atom)	409
C-H	CP(C)CC(=N)[C](F)F + [H] (hydrogen atom)	395
N-H	CP(C)CC(=[N])C(F)F + [H] (hydrogen atom)	387
C-C	CP(C)C[C]=N + F[CH]F	375
C-H	CP(C)[CH]C(=N)C(F)F + [H] (hydrogen atom)	371
C-C	[CH2]P(C)C + N=[C]C(F)F	367
C-P	[CH3] (methyl radical) + C[P]CC(=N)C(F)F	312
C-P	C[P]C + [CH2]C(=N)C(F)F	274